# Reaction thermochemistry, calculated (gas phase, 298.15 K, ±0.02 to 0.05 eV)

reaction: type; reaction enthalpy (eV)
- CNc1ccsn1 + chlorine, ClCl = CNc1nscc1Cl + hydrogen chloride, Cl: chlorination of the aromatic ring; -1.221
- CNc1ccsn1 + nitric acid, O[N+](=O)[O-] = CNc1cc([N+](=O)[O-])sn1 + water, O: nitration of the aromatic ring with nitric acid; -1.044
- CNc1ccsn1 + chlorine, ClCl = CNc1cc(Cl)sn1 + hydrogen chloride, Cl: chlorination of the aromatic ring; -1.110
- CNc1ccsn1 + nitric acid, O[N+](=O)[O-] = CNc1nscc1[N+](=O)[O-] + water, O: nitration of the aromatic ring with nitric acid; -1.323
- CNc1cn[nH]n1 + chlorine, ClCl = CNc1n[nH]nc1Cl + hydrogen chloride, Cl: chlorination of the aromatic ring; -1.179
- CNc1cn[nH]n1 + nitric acid, O[N+](=O)[O-] = CNc1n[nH]nc1[N+](=O)[O-] + water, O: nitration of the aromatic ring with nitric acid; -1.231
- CNc1cn[nH]n1 + chlorine, ClCl = ClCNc1cn[nH]n1 + hydrogen chloride, Cl: chlorination of a saturated carbon; -1.383
- CNc1cnc(C(=O)C2(B(O)O)CCC2(O)OC)cc1C + hydrogen cyanide, C#N = CNc1cnc(C(O)(C#N)C2(B(O)O)CCC2(O)OC)cc1C: addition of hydrogen cyanide to the carbonyl group; 0.082
- CNc1cnc(C(=O)C2(B(O)O)CCC2(O)OC)cc1C + methylamine, CN = CN=C(c1cc(C)c(NC)cn1)C1(B(O)O)CCC1(O)OC + water, O: imine formation with methylamine; 0.303
- CNc1cnc(C(=O)C2(B(O)O)CCC2(O)OC)cc1C + hydroxylamine, NO = CNc1cnc(C(=NO)C2(B(O)O)CCC2(O)OC)cc1C + water, O: oxime formation; -0.046
- CNc1cnc(C(=O)C2(B(O)O)CCC2(O)OC)cc1C + chlorine, ClCl = CNc1c(C)cc(C(=O)C2(B(O)O)CCC2(O)OC)nc1Cl + hydrogen chloride, Cl: chlorination of the aromatic ring; -1.079
- CNc1cnc[nH]1 + chlorine, ClCl = CNc1[nH]cnc1Cl + hydrogen chloride, Cl: chlorination of the aromatic ring; -1.239
- CNc1cnc[nH]1 + nitric acid, O[N+](=O)[O-] = CNc1[nH]cnc1[N+](=O)[O-] + water, O: nitration of the aromatic ring with nitric acid; -1.481
- CNc1cnc[nH]1 + chlorine, ClCl = CNc1cnc(Cl)[nH]1 + hydrogen chloride, Cl: chlorination of the aromatic ring; -1.204
- CNc1cnc[nH]1 + chlorine, ClCl = ClCNc1cnc[nH]1 + hydrogen chloride, Cl: chlorination of a saturated carbon; -1.452